Enthalpies of isomers of C3HN5O4 (calculated, isolated molecules, 298.15 K, from a machine-learned potential, ±0.5 kcal/mol)

isomer,enthalpy above the lowest of these (kcal/mol)
O=[N+]([O-])c1cnnc([N+](=O)[O-])n1,0.0
O=[N+]([O-])c1cnnnc1[N+](=O)[O-],18.8